Computed isomers (isolated molecules, 298.15 K):

C4H8O3S (±0.8 kJ/mol)

{"isomer": "C[S@@](=O)/C=C/COO", "delta_h_relative_to_the_lowest_isomer_listed_kj_per_mol": 6.8}
{"isomer": "C[S@@](=O)/C=C\\COO", "delta_h_relative_to_the_lowest_isomer_listed_kj_per_mol": 0.0}

C17H20 (±3 kJ/mol)

{"isomer": "Cc1ccc(/C=C/C=C/C=C/C2CCC2)cc1", "delta_h_relative_to_the_lowest_isomer_listed_kj_per_mol": 226.4}
{"isomer": "C(#CC1C[C@@H]2CCCC[C@H]2C1)c1ccccc1", "delta_h_relative_to_the_lowest_isomer_listed_kj_per_mol": 162.6}
{"isomer": "c1ccc(CCCCCc2ccccc2)cc1", "delta_h_relative_to_the_lowest_isomer_listed_kj_per_mol": 33.5}
{"isomer": "CC(C)[C@@H](Cc1ccccc1)c1ccccc1", "delta_h_relative_to_the_lowest_isomer_listed_kj_per_mol": 23.1}
{"isomer": "CCc1ccc(CCCc2ccccc2)cc1", "delta_h_relative_to_the_lowest_isomer_listed_kj_per_mol": 22.3}
{"isomer": "CC(C)(C)c1ccc(Cc2ccccc2)cc1", "delta_h_relative_to_the_lowest_isomer_listed_kj_per_mol": 18.2}
{"isomer": "CC(C)Cc1cccc(Cc2ccccc2)c1", "delta_h_relative_to_the_lowest_isomer_listed_kj_per_mol": 15.6}
{"isomer": "CC(C)(C)c1cccc2c3c(ccc12)CCC3", "delta_h_relative_to_the_lowest_isomer_listed_kj_per_mol": 0.0}

C12H11F3O3 (±1.2 kJ/mol)

{"isomer": "COC(=O)/C=C(/O)Cc1ccc(C(F)(F)F)cc1", "delta_h_relative_to_the_lowest_isomer_listed_kj_per_mol": 32.1}
{"isomer": "COC(=O)/C=C(\\O)Cc1ccc(C(F)(F)F)cc1", "delta_h_relative_to_the_lowest_isomer_listed_kj_per_mol": 0.0}

C5H9NO3 (±0.8 kJ/mol)

{"isomer": "COC/C=C\\C[N+](=O)[O-]", "delta_h_relative_to_the_lowest_isomer_listed_kj_per_mol": 6.3}
{"isomer": "COC/C=C/C[N+](=O)[O-]", "delta_h_relative_to_the_lowest_isomer_listed_kj_per_mol": 0.0}

C13H15N5O2S (±1.3 kJ/mol)

{"isomer": "O=C(Nc1nnnc2cscc12)[C@@H]1CN[C@H]2CCCO[C@@H]21", "delta_h_relative_to_the_lowest_isomer_listed_kj_per_mol": 11.9}
{"isomer": "O=C(Nc1nnnc2cscc12)[C@@H]1CN[C@@H]2CCCO[C@H]21", "delta_h_relative_to_the_lowest_isomer_listed_kj_per_mol": 2.9}
{"isomer": "O=C(Nc1nnnc2cscc12)[C@@H]1CN[C@H]2CCCO[C@H]21", "delta_h_relative_to_the_lowest_isomer_listed_kj_per_mol": 1.1}
{"isomer": "O=C(Nc1nnnc2cscc12)[C@@H]1CN[C@@H]2CCCO[C@@H]21", "delta_h_relative_to_the_lowest_isomer_listed_kj_per_mol": 0.0}

C9H19NO3 (±1 kJ/mol)

{"isomer": "CCO[C@@H]1C[C@H](OC)CC[C@@H]1NO", "delta_h_relative_to_the_lowest_isomer_listed_kj_per_mol": 9.0}
{"isomer": "CCO[C@@H]1C[C@@H](OC)CC[C@@H]1NO", "delta_h_relative_to_the_lowest_isomer_listed_kj_per_mol": 7.0}
{"isomer": "CCO[C@@H]1C[C@@H](OC)CC[C@H]1NO", "delta_h_relative_to_the_lowest_isomer_listed_kj_per_mol": 0.1}
{"isomer": "CCO[C@@H]1C[C@H](OC)CC[C@H]1NO", "delta_h_relative_to_the_lowest_isomer_listed_kj_per_mol": 0.0}

C9H13NO2 (±0.9 kJ/mol)

{"isomer": "NC(=O)/C=C/C=C\\C=C/CCO", "delta_h_relative_to_the_lowest_isomer_listed_kj_per_mol": 7.9}
{"isomer": "NC(=O)/C=C/C=C\\C=C\\CCO", "delta_h_relative_to_the_lowest_isomer_listed_kj_per_mol": 6.5}
{"isomer": "NC(=O)/C=C/C=C/C=C\\CCO", "delta_h_relative_to_the_lowest_isomer_listed_kj_per_mol": 0.0}

C6H9F3O4 (±2 kJ/mol)

{"isomer": "COC[C@@H](OC(C)=O)OC(F)(F)F", "delta_h_relative_to_the_lowest_isomer_listed_kj_per_mol": 83.0}
{"isomer": "CO[C@@H](COC(F)(F)F)OC(C)=O", "delta_h_relative_to_the_lowest_isomer_listed_kj_per_mol": 70.0}
{"isomer": "CC(=O)CC(O)(O)COC(F)(F)F", "delta_h_relative_to_the_lowest_isomer_listed_kj_per_mol": 35.2}
{"isomer": "CC(=O)CCC(O)(O)OC(F)(F)F", "delta_h_relative_to_the_lowest_isomer_listed_kj_per_mol": 0.0}